Relaxed molecules, computed positions (Å). Atoms in the order of the SMILES, hydrogens last

**O[C@@H](Br)CCC(F)F**

Angles: O1–C2–Br3 110°, O1–C2–C4 110°, Br3–C2–C4 110°, C2–C4–C5 113°, C4–C5–C6 112°, C5–C6–F7 111°, C5–C6–F8 111°, F7–C6–F8 107°

C2 [C@@H]: H10, Br3, C4 clockwise seen from O1

15
O[C@@H](Br)CCC(F)F
O 0.48 -1.74 -1.41
C 1.30 -0.91 -0.67
Br 2.14 0.46 -1.85
C 0.51 -0.24 0.42
C -0.70 0.51 -0.10
C -1.49 1.14 1.02
F -0.71 1.99 1.74
F -1.94 0.19 1.88
H 1.00 -2.21 -2.06
H 2.17 -1.43 -0.28
H 0.19 -1.04 1.10
H 1.17 0.42 0.98
H -0.39 1.31 -0.78
H -1.36 -0.16 -0.65
H -2.36 1.71 0.67

**CN(C)C/C=C/O[N+](=O)[O-]**

Angles: C1–N2–C3 111°, C1–N2–C4 111°, C3–N2–C4 110°, N2–C4–C5 112°, C4–C5–C6 123°, C5–C6–O7 119°, C6–O7–N8 113°, O7–N8–O9 112°, O7–N8–O10 117°, O9–N8–O10 131°

C5=C6 E: C4 and O7 on opposite sides

20
CN(C)C/C=C/O[N+](=O)[O-]
C -1.17 0.92 -1.09
N -1.62 -0.07 -0.13
C -2.85 0.36 0.51
C -0.60 -0.32 0.88
C 0.60 -1.00 0.30
C 1.83 -0.52 0.43
O 2.90 -1.30 0.00
N 3.89 -0.55 -0.69
O 4.83 -1.22 -1.00
O 3.67 0.62 -0.87
H -1.94 1.05 -1.85
H -0.26 0.58 -1.58
H -0.97 1.89 -0.62
H -2.72 1.31 1.06
H -3.61 0.52 -0.26
H -3.20 -0.40 1.20
H -0.28 0.61 1.38
H -1.04 -0.96 1.65
H 0.44 -1.93 -0.23
H 2.09 0.40 0.92

**C=C(C)[C@@H]1C[C@H]1C(=O)OC**

Angles: C1–C2–C3 122°, C1–C2–C4 123°, C3–C2–C4 115°, C2–C4–C5 123°, C2–C4–C6 118°, C5–C4–C6 61°, C4–C5–C6 61°, C4–C6–C5 58°, C4–C6–C7 117°, C5–C6–C7 118°, C6–C7–O8 125°, C6–C7–O9 111°, O8–C7–O9 124°, C7–O9–C10 114°

22
C=C(C)[C@@H]1C[C@H]1C(=O)OC
C 0.92 2.80 1.13
C 1.14 1.52 0.81
C 2.01 0.62 1.65
C 0.54 0.88 -0.39
C -0.70 1.37 -1.03
C -0.75 0.10 -0.21
C -0.86 -1.18 -0.94
O -0.42 -1.39 -2.04
O -1.52 -2.10 -0.21
C -1.65 -3.37 -0.86
H 1.35 3.23 2.02
H 0.31 3.44 0.51
H 1.44 -0.25 1.98
H 2.84 0.25 1.06
H 2.40 1.14 2.52
H 1.24 0.38 -1.05
H -1.20 2.23 -0.61
H -0.79 1.24 -2.10
H -1.22 0.14 0.76
H -2.17 -4.01 -0.15
H -2.23 -3.27 -1.77
H -0.68 -3.78 -1.10

**C#CCCN(C=O)C[S@@](C)=O**

Angles: C1–C2–C3 177°, C2–C3–C4 112°, C3–C4–N5 113°, C4–N5–C6 121°, C4–N5–C8 121°, C6–N5–C8 118°, N5–C6–O7 125°, N5–C8–S9 111°, C8–S9–C10 95°, C8–S9–O11 106°, C10–S9–O11 107°

22
C#CCCN(C=O)C[S@@](C)=O
C -0.11 3.36 0.52
C -0.36 2.32 1.08
C -0.67 1.03 1.69
C -1.52 0.15 0.77
N -0.94 -0.02 -0.55
C -1.67 0.24 -1.67
O -1.27 0.11 -2.81
C 0.43 -0.42 -0.71
S 0.69 -2.12 -0.12
C 2.42 -2.18 -0.61
O 0.67 -2.04 1.36
H 0.12 4.28 0.04
H 0.24 0.51 1.96
H -1.23 1.19 2.61
H -1.64 -0.82 1.26
H -2.50 0.59 0.63
H -2.68 0.59 -1.44
H 1.10 0.22 -0.14
H 0.66 -0.38 -1.77
H 2.49 -2.13 -1.70
H 2.95 -1.35 -0.14
H 2.81 -3.12 -0.25